Computed enthalpies of isomers (isolated molecules, 298.15 K):

**C7H11FN2O3S (±1 kJ/mol)**

isomer: relative enthalpy (kJ/mol)
CCOC(=O)[C@@H]1[C@H](F)SCN1C(N)=O: 5
CCOC(=O)[C@@H]1[C@@H](F)SCN1C(N)=O: 0

**C9H17N (±0.8 kJ/mol)**

CC(C)C/C=N\CC1CC1: 15
CC(C)C/C=N/CC1CC1: 0

**C9H8NO2P (±2 kJ/mol)**

C#C[P@@H]Cc1ccc([N+](=O)[O-])cc1: 440
N#Cc1ccc(C[P@@H]C(=O)O)cc1: 0

**C7H8OS (±1.7 kJ/mol)**

C#CCSC(=O)CC=C: 211
COc1ccc(S)cc1: 28
OCc1cccc(S)c1: 0

**C5H12ClNS (±1.5 kJ/mol)**

CS[C@@H](Cl)CN(C)C: 53
CN(C)CC[C@@H](S)Cl: 44
CS[C@@H](Cl)CCCN: 4
CSC[C@@H](CN)CCl: 2
CS[C@@H](CN)CCCl: 0

**C10H20NO2PS (±1 kJ/mol)**

CO[C@@H]1CS[C@@H](P(C)C)[C@H]1CNC(C)=O: 7
CO[C@@H]1CS[C@H](P(C)C)[C@H]1CNC(C)=O: 1
CO[C@@H]1CS[C@H](P(C)C)[C@@H]1CNC(C)=O: 1
CO[C@@H]1CS[C@@H](P(C)C)[C@@H]1CNC(C)=O: 0

**C17H23N3O (±1.3 kJ/mol)**

C(=N/[C@@]12CCCC[C@H]1OCC2)/N1CCc2ccncc2C1: 59
C(=N/[C@@]12CCCC[C@@H]1OCC2)/N1CCc2ccncc2C1: 56
C(=N\[C@@]12CCCC[C@H]1OCC2)/N1CCc2ccncc2C1: 13
C(=N\[C@@]12CCCC[C@@H]1OCC2)/N1CCc2ccncc2C1: 0

**C8H18N2OSi (±0.9 kJ/mol)**

CN(/C=C\C(N)=O)C[Si](C)(C)C: 16
CN(/C=C/C(N)=O)C[Si](C)(C)C: 0